Isomers (calculated, gas phase, 298.15 K)

C11H12N4OS (±0.3 kcal/mol)

isomer: enthalpy above the lowest of these (kcal/mol)
COc1ccc(CN)c(/C=N/c2cnns2)c1: 0.0
COc1ccc(CN)c(/C=N\c2cnns2)c1: 3.8

C13H8O (±0.6 kcal/mol)

C#Cc1cccc2ccc(C=O)cc12: 0.0
C#Cc1ccc2cccc(C=O)c2c1: 2.4

C15H16ClN5O2S (±0.3 kcal/mol)

C[C@@H]1CCc2onnc2[C@H]1NC(=O)Nc1ccnc2c1C[C@H](Cl)S2: 0.0
C[C@@H]1CCc2onnc2[C@@H]1NC(=O)Nc1ccnc2c1C[C@@H](Cl)S2: 0.1
C[C@@H]1CCc2onnc2[C@H]1NC(=O)Nc1ccnc2c1C[C@@H](Cl)S2: 1.2
C[C@@H]1CCc2onnc2[C@@H]1NC(=O)Nc1ccnc2c1C[C@H](Cl)S2: 1.7

C11H19N7OS (±0.9 kcal/mol)

O=C(Nc1nnn[nH]1)N[C@@H]1C[C@H]2CCCS[C@@H]2CCN1: 0.0
CN(c1ccns1)[C@@]12N[C@@H](NN)C[C@@H]1NC[C@@H]2C(N)=O: 16.1

C9H9NO2 (±0.2 kcal/mol)

C#CC/C=C/C(=O)OCCC#N: 0.0
C#CC/C=C\C(=O)OCCC#N: 2.3

C5H4ClFN2OS (±0.5 kcal/mol)

NCC(=O)c1nc(F)c(Cl)s1: 0.0
O/N=C\Cc1sc(Cl)nc1F: 32.5